# Tautomeric equilibria (computed, isolated molecules, 298.15 K, ±0.013 to 0.03 eV)

tautomer A	tautomer B	ΔH (A to B) (eV)	ΔG (A to B) (eV)	B at equilibrium (%)
CC(C)(C)CCOC1CCCC1C=O	CC(C)(C)CCOC1CCCC1=CO	0.232	0.229	<1
CSCNC(=O)C(N)C=O	CSCNC(O)=C(N)C=O	0.208	0.243	<1
CSCNC(=O)C(N)C=O	CSCN=C(O)C(N)=CO	0.655	0.647	<1
CSCNC(=O)C(N)C=O	CSCNC(=O)C(N)=CO	-0.034	-0.019	68
CSCNC(=O)C(N)C=O	CSCN=C(O)C(N)C=O	0.617	0.613	<1
C=CC(OC(=O)CF)C(=O)O	C=CC(OC(=O)CF)=C(O)O	0.810	0.828	<1
C=CC(OC(=O)CF)C(=O)O	C=CC(OC(O)=CF)=C(O)O	1.924	1.952	<1
C=CC(OC(=O)CF)C(=O)O	C=CC(OC(O)=CF)C(=O)O	1.169	1.203	<1
NC(=O)C=CCl	N=C(O)C=CCl	0.472	0.521	<1
N#CCC(=O)Nc1cccc(F)c1	N#CCC(O)=Nc1cccc(F)c1	0.584	0.585	<1
N#CCC(=O)Nc1cccc(F)c1	N#CC=C(O)Nc1cccc(F)c1	0.668	0.676	<1
CC(C)c1cnccn1	CC(C)=C1C=NC=CN1	0.932	0.882	<1
CSc1cccc(NC(=O)CO)c1	CSc1cccc(NC(O)=CO)c1	1.016	1.032	<1
CSc1cccc(NC(=O)CO)c1	CSc1cccc(N=C(O)CO)c1	0.486	0.514	<1
CSc1cccc(NC(=O)CO)c1	CSc1cccc(NC(O)C=O)c1	0.736	0.758	<1
O=C(Cc1cn[nH]c1)c1cnnc(C(=O)O)n1	O=C(O)C1=NN=CC(=C(O)C=C2C=NN=C2)N1	1.301	1.295	<1
O=C(Cc1cn[nH]c1)c1cnnc(C(=O)O)n1	O=C(O)C1=NC(C(=O)C=C2C=NN=C2)C=NN1	1.428	1.415	<1
O=C(Cc1cn[nH]c1)c1cnnc(C(=O)O)n1	O=C(O)C1=NC(=C(O)C=C2C=NN=C2)C=NN1	1.013	1.000	<1
O=C(Cc1cn[nH]c1)c1cnnc(C(=O)O)n1	O=C(O)C1=NN=CC(C(=O)C=C2C=NN=C2)N1	1.682	1.671	<1
O=Cc1cc(C2CC2)[nH]n1	O=CC1C=C(C2CC2)N=N1	1.358	1.334	<1
O=Cc1cc(C2CC2)[nH]n1	O=Cc1cc(C2CC2)n[nH]1	-0.039	-0.032	78
O=Cc1cc(C2CC2)[nH]n1	OC=C1C=C(C2CC2)N=N1	1.015	1.025	<1
CS(=O)CC(=N)CF	CS(=O)CC(N)=CF	0.086	0.086	3
CS(=O)CC(=N)CF	CS(=O)C=C(N)CF	0.011	0.013	38
[N-]=[N+]=CC(N)=O	[N-]=[N+]=CC(=N)O	0.569	0.581	<1
NC(Cl)C(=O)OCCc1ccccc1	NC(Cl)=C(O)OCCc1ccccc1	1.253	1.212	<1
NC(Cl)C(=O)OCCc1ccccc1	N=C(Cl)C(O)OCCc1ccccc1	0.908	0.889	<1